Calculated acidities of Cc1nnc(C=NOC#N)c(NN)n1 (isolated molecules, 298.15 K, machine-learned potential, ±2 kJ/mol)

ion formed: atom, deprotonation enthalpy (kJ/mol)
Cc1nnc(C=NOC#N)c([N-]N)n1: N, 1375.2
Cc1nnc(C=NOC#N)c(N[NH-])n1: N, 1453.0